## Bond lengths and angles (calculated, isolated molecules, atoms numbered as in the SMILES, hydrogens last)

### CC(C)(C)n1ccnn1

bond,length (Å)
C1-C2,1.520
C2-C3,1.524
C2-C4,1.524
C2-N5,1.475
N5:C6,1.352
C6:C7,1.372
C7:N8,1.357
N8:N9,1.305
N9:N5,1.342
C1-H10,1.089
C1-H11,1.088
C1-H12,1.089
C3-H13,1.090
C3-H14,1.089
C3-H15,1.087
C4-H16,1.090
C4-H17,1.087
C4-H18,1.089
C6-H19,1.072
C7-H20,1.074

angle,value (degrees)
C1-C2-C3,110.4
C1-C2-C4,110.4
C1-C2-N5,109.0
C3-C2-C4,110.8
C3-C2-N5,108.1
C4-C2-N5,108.1
C2-N5-C6,130.5
C2-N5-N9,119.1
C6-N5-N9,110.4
N5-C6-C7,104.4
C6-C7-N8,108.6
C7-N8-N9,108.6
N8-N9-N5,108.0

### CC(C)(C)n1cnc(C(=O)Nc2cc(NN)ncn2)n1

bond,length (Å)
C1-C2,1.521
C2-C3,1.524
C2-C4,1.524
C2-N5,1.475
N5:C6,1.346
C6:N7,1.320
N7:C8,1.359
C8-C9,1.489
C9=O10,1.213
C9-N11,1.367
N11-C12,1.386
C12:C13,1.379
C13:C14,1.403
C14-N15,1.366
N15-N16,1.406
C14:N17,1.335
N17:C18,1.335
C18:N19,1.321
C8:N20,1.322
N20:N5,1.346
N19:C12,1.348
C1-H21,1.088
C1-H22,1.090
C1-H23,1.090
C3-H24,1.090
C3-H25,1.089
C3-H26,1.087
C4-H27,1.089
C4-H28,1.087
C4-H29,1.089
C6-H30,1.074
N11-H31,1.011
C13-H32,1.077
N15-H33,1.004
N16-H34,1.012
N16-H35,1.015
C18-H36,1.082

angle,value (degrees)
C1-C2-C3,110.7
C1-C2-C4,110.6
C1-C2-N5,108.8
C3-C2-C4,110.8
C3-C2-N5,107.9
C4-C2-N5,107.9
C2-N5-C6,130.8
C2-N5-N20,119.6
C6-N5-N20,109.7
N5-C6-N7,110.5
C6-N7-C8,102.4
N7-C8-C9,122.8
N7-C8-N20,114.9
C9-C8-N20,122.3